# Bonds broken and formed (computed, gas phase, 298.15 K, bond dissociation enthalpies in kcal/mol, ±0.5 kcal/mol)

CN(C)C1OCCC1N + Cl (hydrogen chloride) -> CN(C)C1OCCC1(N)Cl + [H][H] (hydrogen); broken C-H in CN(C)C1OCCC1N 89.2, Cl-H in Cl (hydrogen chloride) 103.0; formed C-Cl in CN(C)C1OCCC1(N)Cl 76.3, H-H in [H][H] (hydrogen) 104.1; ΔH 192.2 - 180.4 = 11.8 kcal/mol